Proton affinities (computed, isolated molecules, 298.15 K, from a machine-learned potential, ±0.5 kcal/mol)

COC1CCCSCO1

{"ion_formed": "COC1CCC[SH+]CO1", "atom": "S", "proton_affinity_kcal_per_mol": 204.2}
{"ion_formed": "COC1CCCSC[OH+]1", "atom": "O", "proton_affinity_kcal_per_mol": 200.5}
{"ion_formed": "C[OH+]C1CCCSCO1", "atom": "O", "proton_affinity_kcal_per_mol": 198.9}

COC1CCCc2c(NC(=O)c3ncsn3)cncc21

{"ion_formed": "COC1CCCc2c(NC(=O)c3ncsn3)c[nH+]cc21", "atom": "N", "proton_affinity_kcal_per_mol": 237.3}
{"ion_formed": "COC1CCCc2c(NC(=[OH+])c3ncsn3)cncc21", "atom": "O", "proton_affinity_kcal_per_mol": 216.6}
{"ion_formed": "COC1CCCc2c(NC(=O)c3nsc[nH+]3)cncc21", "atom": "N", "proton_affinity_kcal_per_mol": 210.7}
{"ion_formed": "COC1CCCc2c(NC(=O)c3ncs[nH+]3)cncc21", "atom": "N", "proton_affinity_kcal_per_mol": 205.6}
{"ion_formed": "C[OH+]C1CCCc2c(NC(=O)c3ncsn3)cncc21", "atom": "O", "proton_affinity_kcal_per_mol": 201.7}

COC1CCNC(C(N)=O)C1

{"ion_formed": "COC1CC[NH2+]C(C(N)=O)C1", "atom": "N", "proton_affinity_kcal_per_mol": 230.7}

COC1CCNC1C#N

{"ion_formed": "COC1CC[NH2+]C1C#N", "atom": "N", "proton_affinity_kcal_per_mol": 216.3}
{"ion_formed": "COC1CCNC1C#[NH+]", "atom": "N", "proton_affinity_kcal_per_mol": 197.4}
{"ion_formed": "C[OH+]C1CCNC1C#N", "atom": "O", "proton_affinity_kcal_per_mol": 196.0}

COC1CCNC1CO

{"ion_formed": "COC1CC[NH2+]C1CO", "atom": "N", "proton_affinity_kcal_per_mol": 231.8}
{"ion_formed": "C[OH+]C1CCNC1CO", "atom": "O", "proton_affinity_kcal_per_mol": 212.3}